Geometry of O[C@H](/C=C\S)Oc1ccccc1, C9H10O2S (calculated, gas phase, Å, at the energy minimum)

22
O[C@H](/C=C\S)Oc1ccccc1 C9H10O2S
O -0.775 0.331 0.533
C 0.289 -0.454 0.898
H 3.367 -1.543 0.041
H 1.036 -2.470 3.508
H -0.589 1.858 -3.166
O 0.125 1.836 -1.008
H -2.904 1.158 -0.179
C -2.695 1.702 -2.187
C 2.324 -2.112 1.825
C -2.230 1.250 -1.019
H -0.190 2.624 -0.555
H 1.595 -0.044 -0.765
C 1.453 -0.596 0.150
H -0.773 -0.995 2.668
C 0.142 -1.127 2.110
H 3.115 -2.754 2.184
C 1.158 -1.950 2.569
H -3.741 1.962 -2.281
C 2.461 -1.435 0.622
H -0.528 0.015 -1.478
C -0.817 0.812 -0.787
S -1.821 1.934 -3.684

Rotational constants (GHz): 2.467, 0.347, 0.319